## Isomers (calculated, gas phase, 298.15 K, machine-learned potential, ±0.2 kcal/mol)

### C8H8N6O4S2

| isomer | enthalpy above the lowest of these (kcal/mol) |
| --- | --- |
| NS(=O)(=O)/C(=N\c1ccns1)NCC(=O)c1nnco1 | 0.0 |
| NS(=O)(=O)/C(=N/c1ccns1)NCC(=O)c1nnco1 | 1.9 |

### C6H13NO2S

| isomer | enthalpy above the lowest of these (kcal/mol) |
| --- | --- |
| CC(C)[C@@H]1N[C@H]1S(C)(=O)=O | 0.0 |
| CC(C)[C@@H]1N[C@@H]1S(C)(=O)=O | 2.9 |

### C13H12O2

| isomer | enthalpy above the lowest of these (kcal/mol) |
| --- | --- |
| C=C/C=C(/C(=O)C=O)c1ccc(C)cc1 | 0.0 |
| C=C/C=C(\C(=O)C=O)c1ccc(C)cc1 | 1.8 |